## Geometry and vibrations of CSc1cc(NO)cc(C(=O)Nc2cocn2)c1, C11H11N3O3S, computed (gas phase, Å, at the energy minimum)

29
CSc1cc(NO)cc(C(=O)Nc2cocn2)c1
H 3.3519 -1.9938 -1.4105
C -3.3405 1.9973 1.6139
C 0.3573 -0.0563 0.0427
C -5.1830 0.8885 1.5461
O -4.6804 2.0739 1.9180
H 2.7673 2.7703 -1.9161
C 1.4093 -2.1397 -0.5109
N 1.4746 -3.5500 -0.4804
N -4.3258 0.0640 1.0432
H 1.4432 1.7226 -0.3664
H 0.2014 -4.6817 0.3246
H -0.5100 -2.0096 0.4093
C 3.6474 2.4582 -1.3597
H -2.1161 -0.7547 0.1958
C 2.5086 -1.4470 -1.0053
C -3.1350 0.7683 1.0832
C 2.5428 -0.0525 -0.9621
H 4.5183 2.9803 -1.7479
H 3.5313 2.6925 -0.3045
C 0.3218 -1.4478 0.0146
C -0.7692 0.7614 0.5857
N -1.9885 0.1503 0.6128
H -2.7219 2.8435 1.8244
S 3.9870 0.7124 -1.6062
O -0.6213 1.9079 0.9731
O 0.1801 -4.1365 -0.4653
C 1.4625 0.6463 -0.4296
H 1.9218 -3.8982 -1.3186
H -6.2352 0.7302 1.6959

Vibrational wavenumbers, cm⁻¹: 26, 43, 46, 61, 79, 100, 132, 154, 162, 187, 210, 244, 257, 271, 320, 346, 366, 371, 416, 456, 475, 520, 542, 554, 627, 630, 688, 696, 711, 747, 754, 771, 799, 820, 857, 872, 878, 899, 924, 934, 977, 988, 1009, 1013, 1019, 1055, 1076, 1136, 1144, 1164, 1226, 1253, 1279, 1281, 1328, 1346, 1359, 1362, 1395, 1444, 1472, 1477, 1494, 1518, 1536, 1585, 1637, 1644, 1662, 1732, 3049, 3143, 3150, 3164, 3221, 3231, 3288, 3347, 3524, 3649, 3823
Zero-point energy: 5.898 eV
Entropy at 298.15 K (vibrations below 60 cm^-1 counted as 60): 557.0 J/(mol K)
Rotational constants (GHz): 0.573, 0.190, 0.144